Conformers of CO[C@@H]1CC[C@H](CO)[C@H]1Cl (calculated, isolated molecules, atoms numbered as in the SMILES, hydrogens last, machine-learned potential, ±0.1 kcal/mol):

conformer: shape | ΔE (kcal/mol)
- 1: C1-O2-C3-C4 -164°; C5-C6-C7-O8 -41°; C6-C7-O8-H22 -59°; hydrogen bond O8-H···O2 1.86 Å | 0.00
- 2: C1-O2-C3-C4 -168°; C5-C6-C7-O8 -177°; C6-C7-O8-H22 -64° | 0.81
- 3: C1-O2-C3-C4 -175°; C5-C6-C7-O8 -58°; C6-C7-O8-H22 -172° | 1.20
- 4: C1-O2-C3-C4 -173°; C5-C6-C7-O8 -61°; C6-C7-O8-H22 71° | 1.44
- 5: C1-O2-C3-C4 -166°; C5-C6-C7-O8 -175°; C6-C7-O8-H22 176° | 1.63